# Conformers of N#Cc1ccc([C@@H](O)/C=C\CC(=O)O)cc1, calculated (gas phase, atoms numbered as in the SMILES, hydrogens last, machine-learned potential, ±0.004 eV)

conformer	shape	ΔE (eV)
1	C5-C6-C7-O8 -1°; C6-C7-O8-H20 -177°; C6-C7-C9-C10 139°; C9-C10-C11-C12 77°; C10-C11-C12-O13 -39°; hydrogen bond O8-H···O13 2.00 Å	0.000
2	C5-C6-C7-O8 -6°; C6-C7-O8-H20 -177°; C6-C7-C9-C10 137°; C9-C10-C11-C12 74°; C10-C11-C12-O13 -33°; hydrogen bond O8-H···O13 2.00 Å	0.001
3	C5-C6-C7-O8 107°; C6-C7-O8-H20 64°; C6-C7-C9-C10 -129°; C9-C10-C11-C12 83°; C10-C11-C12-O13 -67°; hydrogen bond O8-H···O13 1.93 Å	0.055
4	C5-C6-C7-O8 146°; C6-C7-O8-H20 -55°; C6-C7-C9-C10 113°; C9-C10-C11-C12 -94°; C10-C11-C12-O13 103°	0.096
5	C5-C6-C7-O8 -1°; C6-C7-O8-H20 171°; C6-C7-C9-C10 122°; C9-C10-C11-C12 -99°; C10-C11-C12-O13 27°	0.098